Conformers (computed, isolated molecules, atoms numbered as in the SMILES, hydrogens last, machine-learned potential, ±0.4 kJ/mol):

CN([C@H]1C[C@@H](S(N)(=O)=O)[C@@H]1COc1ccnnn1)C(F)(F)F:

conformer: shape | relative energy (kJ/mol)
1: C1-N2-C3-C4 -70°; C4-C5-S6-N7 168°; C5-S6-N7-H30 145°; C5-C10-C11-O12 162°; C10-C11-O12-C13 -76°; hydrogen bond N7-H···N18 2.21 Å | 0.00
2: C1-N2-C3-C4 -157°; C4-C5-S6-N7 56°; C5-S6-N7-H30 -120°; C5-C10-C11-O12 54°; C10-C11-O12-C13 71° | 4.00
3: C1-N2-C3-C4 -160°; C4-C5-S6-N7 -70°; C5-S6-N7-H30 -108°; C5-C10-C11-O12 75°; C10-C11-O12-C13 -93° | 6.41
4: C1-N2-C3-C4 69°; C4-C5-S6-N7 67°; C5-S6-N7-H30 -134°; C5-C10-C11-O12 161°; C10-C11-O12-C13 -67° | 8.82
5: C1-N2-C3-C4 -160°; C4-C5-S6-N7 -71°; C5-S6-N7-H30 -113°; C5-C10-C11-O12 -53°; C10-C11-O12-C13 -178° | 10.04

CN(C1CC1)[C@H](NO)[N+](=O)[O-]:

1: C1-N2-C3-C4 -82°; C1-N2-C6-N7 68°; N2-C6-N7-O8 170°; C6-N7-O8-H22 107°; N2-C6-N9-O10 -71° | 0.00
2: C1-N2-C3-C4 79°; C1-N2-C6-N7 -155°; N2-C6-N7-O8 168°; C6-N7-O8-H22 107°; N2-C6-N9-O10 -68° | 7.61
3: C1-N2-C3-C4 76°; C1-N2-C6-N7 -172°; N2-C6-N7-O8 61°; C6-N7-O8-H22 125°; N2-C6-N9-O10 -94° | 10.38
4: C1-N2-C3-C4 139°; C1-N2-C6-N7 -172°; N2-C6-N7-O8 -83°; C6-N7-O8-H22 105°; N2-C6-N9-O10 12° | 10.82
5: C1-N2-C3-C4 146°; C1-N2-C6-N7 -161°; N2-C6-N7-O8 57°; C6-N7-O8-H22 -41°; N2-C6-N9-O10 89°; hydrogen bond O8-H···N2 2.20 Å | 14.38

CN(C1CC1)[C@H]1CC[C@H]2CCC[C@H]21:

1: C1-N2-C3-C4 77°; C1-N2-C6-C7 177° | 0.00
2: C1-N2-C3-C4 76°; C1-N2-C6-C7 -178° | 2.69
3: C1-N2-C3-C4 -76°; C1-N2-C6-C7 53° | 4.17
4: C1-N2-C3-C4 -77°; C1-N2-C6-C7 43° | 7.35

CN(C1CC1)[C@H]1CC[C@H]2CCC[C@@H]21:

1: C1-N2-C3-C4 -144°; C1-N2-C6-C7 65° | 0.00
2: C1-N2-C3-C4 145°; C1-N2-C6-C7 -173° | 3.63
3: C1-N2-C3-C4 152°; C1-N2-C6-C7 -74° | 4.46
4: C1-N2-C3-C4 145°; C1-N2-C6-C7 62° | 5.54
5: C1-N2-C3-C4 -151°; C1-N2-C6-C7 -65° | 6.08

CN(C1CC1)[C@H]1CC[C@@H]2CCC[C@H]21:

1: C1-N2-C3-C4 77°; C1-N2-C6-C7 158° | 0.00
2: C1-N2-C3-C4 -81°; C1-N2-C6-C7 -57° | 3.64
3: C1-N2-C3-C4 148°; C1-N2-C6-C7 -63° | 3.70

CN([C@H]1C[C@H]1N)[C@H]1[C@@](F)(Cl)[C@]1(C=O)NC(=O)Nc1cncnc1:

1: C1-N2-C3-C4 -148°; C4-C5-N6-H31 -75°; C1-N2-C7-C8 80°; C8-C11-C12-O13 -139°; C8-C11-N14-C15 -137° | 0.00
2: C1-N2-C3-C4 -153°; C4-C5-N6-H31 -74°; C1-N2-C7-C8 78°; C8-C11-C12-O13 -156°; C8-C11-N14-C15 79° | 1.41
3: C1-N2-C3-C4 -143°; C4-C5-N6-H31 162°; C1-N2-C7-C8 -148°; C8-C11-C12-O13 -137°; C8-C11-N14-C15 -143° | 2.28
4: C1-N2-C3-C4 48°; C4-C5-N6-H31 -53°; C1-N2-C7-C8 -154°; C8-C11-C12-O13 -137°; C8-C11-N14-C15 -143° | 9.05
5: C1-N2-C3-C4 -154°; C4-C5-N6-H31 162°; C1-N2-C7-C8 77°; C8-C11-C12-O13 -156°; C8-C11-N14-C15 81° | 9.20